## Electron affinities of radicals (calculated, isolated molecules, 298.15 K, from a machine-learned potential, ±2 kJ/mol)

| radical | anion | electron affinity (kJ/mol) |
| --- | --- | --- |
| C=CC[N]C=Cc1ccc(F)cc1 | C=CC[N-]C=Cc1ccc(F)cc1 | 171 |